# Calculated conformers (gas phase, atoms numbered as in the SMILES, hydrogens last, from a machine-learned potential, ±0.1 kcal/mol)

## NC(=O)ONc1cc(Cl)ncc1C(=O)Oc1ncccc1N

conformer: shape | energy above the lowest (kcal/mol)
1: H23-N1-C2-O3 -172°; N1-C2-O4-N5 176°; C2-O4-N5-C6 -76°; O4-N5-C6-C7 -46°; C11-C12-C13-O14 -164°; hydrogen bond N5-H···O14 1.91 Å | 0.00
2: H23-N1-C2-O3 -14°; N1-C2-O4-N5 176°; C2-O4-N5-C6 -78°; O4-N5-C6-C7 -22°; C11-C12-C13-O14 171°; hydrogen bond N5-H···O14 1.97 Å | 0.74
3: H23-N1-C2-O3 -13°; N1-C2-O4-N5 176°; C2-O4-N5-C6 -80°; O4-N5-C6-C7 -22°; C11-C12-C13-O14 171°; hydrogen bond N5-H···O14 1.98 Å; hydrogen bond N22-H···O14 2.15 Å | 0.74
4: H23-N1-C2-O3 12°; N1-C2-O4-N5 180°; C2-O4-N5-C6 104°; O4-N5-C6-C7 -23°; C11-C12-C13-O14 170°; hydrogen bond N5-H···O14 1.95 Å | 1.99
5: H23-N1-C2-O3 172°; N1-C2-O4-N5 2°; C2-O4-N5-C6 -114°; O4-N5-C6-C7 27°; C11-C12-C13-O14 -174°; hydrogen bond N5-H···O14 1.95 Å | 2.24

## N#CCOc1cccc(Cl)c1

1: C2-C3-O4-C5 -74°; C3-O4-C5-C6 7° | 0.00
2: C2-C3-O4-C5 -74°; C3-O4-C5-C6 -176° | 0.08
3: C2-C3-O4-C5 180°; C3-O4-C5-C6 180° | 0.67
4: C2-C3-O4-C5 180°; C3-O4-C5-C6 0° | 0.85